**Calculated acidities of CC(=O)c1cccc(OCC2CC2)c1 (gas phase, 298.15 K, ±0.03 eV)**

ion formed: atom | deprotonation enthalpy (eV)
[CH2-]C(=O)c1cccc(OCC2CC2)c1: C | 15.708